# Conformers, calculated (isolated molecules, atoms numbered as in the SMILES, hydrogens last, from a machine-learned potential, ±0.1 kcal/mol)

## N#C[C@@H](CCCO)[C@@H]1CO1

conformer: shape | energy above the lowest (kcal/mol)
1: C2-C3-C4-C5 -51°; C3-C4-C5-C6 -63°; C4-C5-C6-O7 66°; C5-C6-O7-H18 62°; C2-C3-C8-C9 16° | 0.00
2: C2-C3-C4-C5 179°; C3-C4-C5-C6 65°; C4-C5-C6-O7 -70°; C5-C6-O7-H18 -174°; C2-C3-C8-C9 8° | 0.59
3: C2-C3-C4-C5 -67°; C3-C4-C5-C6 -178°; C4-C5-C6-O7 -60°; C5-C6-O7-H18 -177°; C2-C3-C8-C9 -102° | 1.34
4: C2-C3-C4-C5 -67°; C3-C4-C5-C6 -77°; C4-C5-C6-O7 66°; C5-C6-O7-H18 177°; C2-C3-C8-C9 -100° | 1.44
5: C2-C3-C4-C5 61°; C3-C4-C5-C6 -178°; C4-C5-C6-O7 -61°; C5-C6-O7-H18 -180°; C2-C3-C8-C9 152° | 1.53

## N#C[C@@H](CCCO)[C@H]1CO1

1: C2-C3-C4-C5 178°; C3-C4-C5-C6 67°; C4-C5-C6-O7 -63°; C5-C6-O7-H18 -42°; C2-C3-C8-C9 88°; hydrogen bond O7-H···O10 2.02 Å | 0.00
2: C2-C3-C4-C5 -53°; C3-C4-C5-C6 -61°; C4-C5-C6-O7 68°; C5-C6-O7-H18 62°; C2-C3-C8-C9 95° | 1.13
3: C2-C3-C4-C5 -179°; C3-C4-C5-C6 58°; C4-C5-C6-O7 52°; C5-C6-O7-H18 176°; C2-C3-C8-C9 84° | 1.71
4: C2-C3-C4-C5 -63°; C3-C4-C5-C6 178°; C4-C5-C6-O7 59°; C5-C6-O7-H18 70°; C2-C3-C8-C9 92° | 2.01
5: C2-C3-C4-C5 -179°; C3-C4-C5-C6 58°; C4-C5-C6-O7 50°; C5-C6-O7-H18 67°; C2-C3-C8-C9 86° | 2.05

## N#C[C@@H](CCCl)C(F)F

1: C2-C3-C4-C5 -59°; C3-C4-C5-Cl6 -63°; C2-C3-C7-F8 179° | 0.00
2: C2-C3-C4-C5 -170°; C3-C4-C5-Cl6 61°; C2-C3-C7-F8 -75° | 0.96
3: C2-C3-C4-C5 -60°; C3-C4-C5-Cl6 -179°; C2-C3-C7-F8 178° | 1.19
4: C2-C3-C4-C5 47°; C3-C4-C5-Cl6 70°; C2-C3-C7-F8 -180° | 1.25
5: C2-C3-C4-C5 -159°; C3-C4-C5-Cl6 62°; C2-C3-C7-F8 -180° | 1.61